Bonds broken and formed (computed, gas phase, 298.15 K, bond dissociation enthalpies in kcal/mol, ±0.5 kcal/mol)

CC(=O)SCc1ccncc1 + [H][H] (hydrogen) → Cc1ccncc1 + CC(=O)S
Broken: C-S in CC(=O)SCc1ccncc1 66.2, H-H in [H][H] (hydrogen) 104.1
Formed: C-H in Cc1ccncc1 90.8, S-H in CC(=O)S 88.6
ΔH = 170.3 - 179.4 = -9.1 kcal/mol

COCC(=O)CC(=O)OC + ClCl (chlorine) → Cl (hydrogen chloride) + COCC(=O)C(Cl)C(=O)OC
Broken: H-C in COCC(=O)CC(=O)OC 94.7, Cl-Cl in ClCl (chlorine) 57.8
Formed: H-Cl in Cl (hydrogen chloride) 103.0, C-Cl in COCC(=O)C(Cl)C(=O)OC 72.4
ΔH = 152.5 - 175.4 = -22.9 kcal/mol